Electron affinities of radicals (calculated, gas phase, 298.15 K, from a machine-learned potential, ±0.02 eV)

radical,anion,electron affinity (eV)
[CH2]C(=O)OC(=O)C=O,[CH2-]C(=O)OC(=O)C=O,2.893